# Geometry, calculated (isolated molecules, Å, at the energy minimum)

37
C12H15ClF2N4O3
C 3.43 1.74 -2.66
C 0.85 -0.75 -3.14
C 1.30 1.16 -1.35
F -3.90 -1.95 2.18
C 0.19 0.31 -1.24
C -0.63 -0.78 0.84
H 1.28 0.91 2.97
C -1.78 -1.01 1.83
F -2.95 -2.33 0.25
H -0.39 -0.47 4.16
H -3.67 -0.56 0.79
H -1.50 -1.90 2.41
H 4.76 2.07 -4.14
C -0.86 0.37 -0.16
C 0.63 -0.52 1.67
C -1.94 0.15 2.81
N -0.02 -0.65 -2.14
Cl 1.51 2.43 -0.21
N 1.92 -0.01 -3.33
H -0.16 -2.17 -3.80
H -2.24 1.05 2.27
H -0.69 1.27 4.17
H -0.80 1.33 0.36
H 3.47 0.98 -4.55
H 1.48 -0.32 1.02
N 0.42 0.64 2.53
H -2.72 -0.08 3.54
O 3.98 2.37 -1.78
H -2.13 -0.43 -1.37
H -0.49 -1.69 0.26
O 0.64 -1.70 -4.06
O -2.14 0.32 -0.77
N 3.86 1.68 -3.94
H 0.86 -1.43 2.24
C 2.16 0.95 -2.42
C -0.62 0.40 3.52
C -3.11 -1.38 1.22

Structure: NC(=O)c1nc(O)nc([C@@H](O)[C@H]2CNCC[C@H]2C(F)F)c1Cl